## Computed tautomers (gas phase, 298.15 K, ±0.014 to 0.03 eV)

tautomer A	tautomer B	ΔH (A to B) (eV)	ΔG (A to B) (eV)
OC(=COc1ccccc1)ON=Cc1ccco1	O=C(COc1ccccc1)ON=Cc1ccco1	-0.897	-0.892
OC(=C[SiH3])ON=CF	O=C(C[SiH3])ON=CF	-0.845	-0.832
OCCC=NOC(O)=Cc1ccc(Cl)cc1	O=C(Cc1ccc(Cl)cc1)ON=CCCO	-0.814	-0.816
OCCC=NOC(O)=Cc1ccccc1	O=C(Cc1ccccc1)ON=CCCO	-0.858	-0.855
O=C(O)C=NOC(O)=CC(F)F	O=C(O)C=NOC(=O)CC(F)F	-0.854	-0.853
O=C(O)C=C(O)ON=COC(F)(F)F	O=C(O)CC(=O)ON=COC(F)(F)F	-0.293	-0.343
O=C(C=C(O)O)ON=COC(F)(F)F	O=C(O)CC(=O)ON=COC(F)(F)F	-0.284	-0.319
O=C(O)CC=C(O)ON=CC1CCC1	O=C(O)CCC(=O)ON=CC1CCC1	-0.965	-0.963
OC(O)=CC=C(O)ON=CC1CCC1	O=C(O)CCC(=O)ON=CC1CCC1	-1.845	-1.880
O=C(CC=C(O)O)ON=CC1CCC1	O=C(O)CCC(=O)ON=CC1CCC1	-0.954	-0.980
O=CC=NOC(O)=CC(F)F	O=CC=NOC(=O)CC(F)F	-0.863	-0.876
O=CC=C(O)ON=Cc1ccc([N+](=O)[O-])cc1	O=CCC(=O)ON=Cc1ccc([N+](=O)[O-])cc1	-0.142	-0.211
O=C(C=CO)ON=Cc1ccc([N+](=O)[O-])cc1	O=CCC(=O)ON=Cc1ccc([N+](=O)[O-])cc1	0.163	0.110
C#CC=C(O)OO	C#CCC(=O)OO	-0.819	-0.808
CC(C)(C)C=C(O)OO	CC(C)(C)CC(=O)OO	-1.232	-1.196
CC(C)C=C(O)OO	CC(C)CC(=O)OO	-1.190	-1.152